## Calculated conformers (isolated molecules, atoms numbered as in the SMILES, hydrogens last, ±0.004 eV)

### CSc1nc(CN)ccc1CCO

conformer: shape | energy above the lowest (eV)
1: C1-S2-C3-N4 0°; N4-C5-C6-N7 -54°; C5-C6-N7-H19 -62°; C9-C10-C11-C12 -94°; C10-C11-C12-O13 63° | 0.000
2: C1-S2-C3-N4 1°; N4-C5-C6-N7 -165°; C5-C6-N7-H19 73°; C9-C10-C11-C12 94°; C10-C11-C12-O13 -63° | 0.015
3: C1-S2-C3-N4 -1°; N4-C5-C6-N7 -164°; C5-C6-N7-H19 -170°; C9-C10-C11-C12 -94°; C10-C11-C12-O13 63° | 0.015
4: C1-S2-C3-N4 0°; N4-C5-C6-N7 -54°; C5-C6-N7-H19 -63°; C9-C10-C11-C12 -94°; C10-C11-C12-O13 -179° | 0.040
5: C1-S2-C3-N4 -2°; N4-C5-C6-N7 -3°; C5-C6-N7-H19 -58°; C9-C10-C11-C12 -91°; C10-C11-C12-O13 67° | 0.067

### CN(C)BCC=O

1: C1-N2-B4-C5 0°; N2-B4-C5-C6 138°; B4-C5-C6-O7 -114° | 0.000
2: C1-N2-B4-C5 179°; N2-B4-C5-C6 122°; B4-C5-C6-O7 -112° | 0.002
3: C1-N2-B4-C5 178°; N2-B4-C5-C6 -79°; B4-C5-C6-O7 -102° | 0.035
4: C1-N2-B4-C5 179°; N2-B4-C5-C6 -103°; B4-C5-C6-O7 -97° | 0.043

### NS(=O)(=O)c1cncs1

1: H10-N1-S2-O3 -8°; N1-S2-C5-C6 -110° | 0.000
2: H10-N1-S2-O3 -48°; N1-S2-C5-C6 -99° | 0.006
3: H10-N1-S2-O3 131°; N1-S2-C5-C6 -1° | 0.048
4: H10-N1-S2-O3 -42°; N1-S2-C5-C6 0° | 0.097

### CC(C)CN(C)C(=O)C[N+](=O)[O-]

1: C1-C2-C4-N5 -177°; C2-C4-N5-C6 66°; C4-N5-C7-O8 171°; N5-C7-C9-N10 -178°; C7-C9-N10-O11 -90° | 0.000
2: C1-C2-C4-N5 -171°; C2-C4-N5-C6 81°; C4-N5-C7-O8 -168°; N5-C7-C9-N10 -92°; C7-C9-N10-O11 27° | 0.004
3: C1-C2-C4-N5 179°; C2-C4-N5-C6 99°; C4-N5-C7-O8 0°; N5-C7-C9-N10 -92°; C7-C9-N10-O11 35° | 0.005
4: C1-C2-C4-N5 178°; C2-C4-N5-C6 -67°; C4-N5-C7-O8 5°; N5-C7-C9-N10 175°; C7-C9-N10-O11 -86° | 0.008
5: C1-C2-C4-N5 -60°; C2-C4-N5-C6 106°; C4-N5-C7-O8 5°; N5-C7-C9-N10 177°; C7-C9-N10-O11 91° | 0.027